## Bonds broken and formed (calculated, isolated molecules, 298.15 K, bond dissociation enthalpies in kJ/mol, from a machine-learned potential, ±2 kJ/mol)

CC(=O)Nc1coc(Cl)n1 + Cl → Clc1coc(Cl)n1 + CC(N)=O; broken C-N in CC(=O)Nc1coc(Cl)n1 500.1, Cl-H in Cl 431.1; formed C-Cl in Clc1coc(Cl)n1 418.5, N-H in CC(N)=O 466.9; ΔH 931.2 - 885.4 = 45.8 kJ/mol